# Vibrations, computed (isolated molecules, harmonic)

## CN(C)[C@@H]1[C@@H](NC(=O)c2cc(C(N)=O)nnn2)NCC[C@@H]1F, C12H18FN7O2

Harmonic vibrations (cm^-1): 17, 25, 42, 53, 63, 84, 102, 135, 146, 162, 178, 184, 200, 236, 251, 269, 280, 295, 298, 328, 331, 382, 383, 399, 413, 426, 465, 478, 501, 509, 514, 564, 620, 625, 630, 646, 709, 725, 737, 800, 806, 821, 830, 844, 879, 918, 925, 962, 976, 993, 1004, 1031, 1040, 1076, 1078, 1092, 1095, 1107, 1115, 1128, 1132, 1160, 1173, 1191, 1195, 1220, 1240, 1255, 1282, 1298, 1324, 1328, 1349, 1355, 1362, 1381, 1383, 1387, 1413, 1432, 1439, 1453, 1475, 1481, 1489, 1493, 1503, 1512, 1516, 1527, 1557, 1573, 1608, 1636, 1754, 1779, 2949, 2992, 2994, 3025, 3051, 3054, 3068, 3074, 3083, 3099, 3110, 3117, 3152, 3240, 3521, 3579, 3594, 3740
Zero-point energy: 203.0 kcal/mol
Entropy at 298.15 K (vibrations below 60 cm^-1 counted as 60): 621.5 J/(mol K)
Rotational constants (GHz): 0.673, 0.124, 0.119

## CN(C)[C@@H]1[C@@H](NC(=O)c2cc(C(N)=O)nnn2)NCC[C@H]1F, C12H18FN7O2

Harmonic vibrations (cm^-1): 18, 25, 42, 55, 72, 84, 94, 136, 145, 163, 180, 195, 200, 233, 238, 260, 274, 283, 317, 329, 346, 380, 386, 408, 420, 430, 447, 467, 476, 491, 519, 548, 575, 601, 625, 631, 650, 724, 731, 800, 805, 820, 842, 851, 901, 928, 950, 972, 975, 998, 1031, 1042, 1062, 1078, 1086, 1092, 1103, 1108, 1123, 1132, 1150, 1166, 1184, 1192, 1200, 1207, 1225, 1250, 1279, 1293, 1325, 1328, 1347, 1351, 1356, 1374, 1383, 1402, 1420, 1426, 1438, 1451, 1478, 1487, 1490, 1495, 1502, 1515, 1516, 1530, 1556, 1571, 1609, 1636, 1754, 1780, 2953, 2968, 2996, 3012, 3040, 3052, 3059, 3075, 3084, 3104, 3113, 3116, 3130, 3238, 3525, 3577, 3593, 3739
Zero-point energy: 202.9 kcal/mol
Entropy at 298.15 K (vibrations below 60 cm^-1 counted as 60): 622.3 J/(mol K)
Rotational constants (GHz): 0.665, 0.123, 0.117

## CN(C)[C@@H]1[C@H](NC(=O)c2cc(C(N)=O)nnn2)NCC[C@@H]1F, C12H18FN7O2

Harmonic vibrations (cm^-1): 16, 27, 48, 54, 65, 76, 110, 115, 142, 158, 187, 190, 202, 228, 244, 262, 285, 294, 328, 345, 350, 361, 385, 390, 406, 468, 475, 482, 494, 511, 530, 600, 609, 624, 632, 651, 728, 739, 777, 805, 808, 814, 822, 833, 890, 915, 933, 946, 975, 996, 1001, 1027, 1034, 1038, 1072, 1088, 1092, 1105, 1108, 1119, 1130, 1153, 1186, 1188, 1192, 1227, 1241, 1252, 1266, 1307, 1311, 1326, 1348, 1356, 1371, 1388, 1389, 1402, 1415, 1429, 1440, 1448, 1471, 1478, 1499, 1507, 1511, 1514, 1515, 1527, 1551, 1564, 1608, 1635, 1730, 1779, 2933, 2943, 2950, 2995, 3054, 3082, 3087, 3096, 3099, 3103, 3110, 3138, 3143, 3236, 3543, 3576, 3593, 3740
Zero-point energy: 203.1 kcal/mol
Entropy at 298.15 K (vibrations below 60 cm^-1 counted as 60): 620.9 J/(mol K)
Rotational constants (GHz): 0.584, 0.136, 0.128

## CN(C)[C@@H]1[C@H](NC(=O)c2cc(C(N)=O)nnn2)NCC[C@H]1F, C12H18FN7O2

Harmonic vibrations (cm^-1): 19, 30, 43, 55, 63, 72, 91, 119, 143, 163, 192, 201, 211, 224, 248, 284, 292, 304, 325, 332, 358, 373, 387, 392, 423, 448, 463, 471, 480, 521, 530, 574, 578, 624, 632, 679, 709, 739, 748, 808, 813, 822, 832, 867, 883, 927, 947, 952, 975, 980, 1001, 1030, 1059, 1066, 1073, 1085, 1090, 1100, 1108, 1118, 1137, 1156, 1184, 1186, 1197, 1224, 1239, 1256, 1273, 1303, 1307, 1326, 1330, 1342, 1352, 1359, 1386, 1404, 1420, 1425, 1439, 1451, 1483, 1492, 1500, 1504, 1513, 1515, 1518, 1523, 1544, 1562, 1608, 1635, 1735, 1779, 2962, 2964, 2973, 2982, 3047, 3060, 3073, 3096, 3101, 3104, 3115, 3136, 3166, 3237, 3536, 3547, 3594, 3740
Zero-point energy: 203.2 kcal/mol
Entropy at 298.15 K (vibrations below 60 cm^-1 counted as 60): 621.5 J/(mol K)
Rotational constants (GHz): 0.598, 0.130, 0.119

## CN(C)[C@@H]1[C@@H]2CSCO[C@@H]2N[C@H]1F, C8H15FN2OS

Harmonic vibrations (cm^-1): 72, 94, 134, 145, 159, 228, 249, 264, 275, 306, 345, 357, 370, 394, 448, 462, 488, 533, 636, 662, 688, 749, 775, 823, 863, 906, 912, 942, 970, 995, 1016, 1057, 1069, 1077, 1111, 1124, 1143, 1158, 1174, 1192, 1198, 1232, 1250, 1289, 1294, 1301, 1317, 1328, 1348, 1353, 1386, 1394, 1410, 1431, 1447, 1455, 1468, 1477, 1481, 1496, 1502, 1512, 1520, 2912, 2948, 2959, 3030, 3054, 3073, 3090, 3091, 3094, 3096, 3134, 3139, 3144, 3148, 3582
Zero-point energy: 149.7 kcal/mol
Entropy at 298.15 K (vibrations below 60 cm^-1 counted as 60): 453.1 J/(mol K)
Rotational constants (GHz): 1.140, 0.543, 0.406

## CN(C)[C@@H]1[C@@H]2CSCO[C@H]2N[C@H]1F, C8H15FN2OS

Harmonic vibrations (cm^-1): 72, 86, 112, 130, 166, 217, 240, 260, 272, 321, 329, 339, 367, 405, 439, 448, 484, 496, 547, 627, 687, 742, 765, 822, 843, 854, 938, 973, 986, 1003, 1033, 1060, 1068, 1077, 1103, 1121, 1138, 1148, 1186, 1194, 1203, 1233, 1255, 1275, 1286, 1305, 1319, 1339, 1344, 1371, 1395, 1417, 1433, 1443, 1450, 1474, 1483, 1484, 1490, 1495, 1509, 1513, 1524, 2951, 2952, 2957, 3009, 3052, 3066, 3078, 3082, 3087, 3092, 3122, 3128, 3139, 3141, 3639
Zero-point energy: 149.6 kcal/mol
Entropy at 298.15 K (vibrations below 60 cm^-1 counted as 60): 458.6 J/(mol K)
Rotational constants (GHz): 1.112, 0.516, 0.430